Electron affinities of radicals (computed, gas phase, 298.15 K, ±0.03 eV)

| radical | anion | electron affinity (eV) |
| --- | --- | --- |
| [CH2]C(=O)Nc1ccc2ccc(F)cc2n1 | [CH2-]C(=O)Nc1ccc2ccc(F)cc2n1 | 2.307 |
| CC(=O)[N]c1ccc2ccc(F)cc2n1 | CC(=O)[N-]c1ccc2ccc(F)cc2n1 | 3.205 |
| [CH2]C(=O)Nc1ccc2ccc(F)nc2c1 | [CH2-]C(=O)Nc1ccc2ccc(F)nc2c1 | 2.279 |
| CC(=O)[N]c1ccc2ccc(F)nc2c1 | CC(=O)[N-]c1ccc2ccc(F)nc2c1 | 3.022 |
| [CH2]C(=O)Nc1ccc2ccc(N)cc2n1 | [CH2-]C(=O)Nc1ccc2ccc(N)cc2n1 | 2.120 |
| CC(=O)[N]c1ccc2ccc(N)cc2n1 | CC(=O)[N-]c1ccc2ccc(N)cc2n1 | 2.852 |
| CC(=O)Nc1ccc2ccc([NH])cc2n1 | CC(=O)Nc1ccc2ccc([NH-])cc2n1 | 2.224 |
| [CH2]C(=O)Nc1ccc2ccc(N)nc2c1 | [CH2-]C(=O)Nc1ccc2ccc(N)nc2c1 | 2.066 |
| CC(=O)[N]c1ccc2ccc(N)nc2c1 | CC(=O)[N-]c1ccc2ccc(N)nc2c1 | 2.750 |
| CC(=O)Nc1ccc2ccc([NH])nc2c1 | CC(=O)Nc1ccc2ccc([NH-])nc2c1 | 2.547 |
| [CH2]C(=O)Nc1ccc2ccc(OC(C)=O)cc2n1 | [CH2-]C(=O)Nc1ccc2ccc(OC(C)=O)cc2n1 | 2.266 |
| CC(=O)[N]c1ccc2ccc(OC(C)=O)cc2n1 | CC(=O)[N-]c1ccc2ccc(OC(C)=O)cc2n1 | 3.185 |
| [CH2]C(=O)Oc1ccc2ccc(NC(C)=O)nc2c1 | [CH2-]C(=O)Oc1ccc2ccc(NC(C)=O)nc2c1 | 2.402 |
| [CH2]C(=O)Nc1ccc2ccc(S)cc2n1 | [CH2-]C(=O)Nc1ccc2ccc(S)cc2n1 | 2.282 |
| CC(=O)[N]c1ccc2ccc(S)cc2n1 | CC(=O)[N-]c1ccc2ccc(S)cc2n1 | 3.163 |
| CC(=O)Nc1ccc2ccc([S])cc2n1 | CC(=O)Nc1ccc2ccc([S-])cc2n1 | 2.710 |